Calculated enthalpies of isomers of C10H16O4S (gas phase, 298.15 K, from a machine-learned potential, ±3 kJ/mol):

isomer: ΔH relative to the lowest isomer listed (kJ/mol)
C=C[C@@H](C[C@@H](C=C)OC(C)=O)S(C)(=O)=O: 202
COC(=O)[C@H]1CC[C@H](C(=O)O)[C@@H](SC)C1: 0